Geometry, calculated (gas phase, Å, at the energy minimum):

24
C6H14N2O2
H -3.04 -2.85 -0.85
O -0.99 -0.42 0.05
N -1.48 -2.21 -2.07
C -0.29 0.03 1.10
H 0.06 2.52 2.24
C -1.73 -1.63 0.28
C 2.65 1.86 -0.54
N 0.89 2.06 1.89
H -0.00 1.84 0.02
H -2.42 -1.48 1.10
H -1.03 -2.42 0.54
H -3.14 -1.13 -1.23
C 0.56 1.24 0.74
O -0.31 -0.49 2.19
H 1.21 1.45 2.64
H 2.09 2.35 -1.34
H 3.58 1.49 -0.96
H 2.43 0.20 0.82
H -1.95 -2.44 -2.93
H -0.94 -1.37 -2.24
H 2.89 2.61 0.21
C -2.45 -1.95 -1.01
C 1.84 0.73 0.07
H 1.57 0.00 -0.70

Structure: CC[C@H](N)C(=O)OCCN

19
C5H10FNO2
H -2.12 -1.51 0.01
C 0.05 -0.12 -1.17
C -1.97 -0.48 0.35
H -0.29 -2.11 -1.12
H -1.35 -0.52 1.25
O 1.46 -1.09 0.54
H 0.85 -1.68 -2.18
H -1.23 1.41 -0.36
C 1.98 1.27 1.62
H 2.73 0.50 1.68
H -2.94 -0.09 0.63
N -0.05 -1.41 -1.81
F 1.14 1.12 2.70
H 0.45 0.60 -1.89
H -1.96 0.40 -1.61
O 1.23 1.16 0.45
H 2.38 2.28 1.64
C -1.33 0.38 -0.72
C 0.99 -0.12 0.02

Structure: CC[C@H](N)C(=O)OCF

29
C11H15NO2
H 0.31 1.51 2.12
H 2.90 2.86 -1.65
C -0.24 -2.34 1.14
O 1.70 -0.20 -0.16
C -1.11 -1.75 -1.02
H 2.11 -2.17 -0.13
C 1.52 2.16 -0.32
H 0.41 3.64 0.72
C 1.37 -1.54 -0.61
H -1.68 -2.97 2.60
H -0.50 2.82 -0.54
H -3.23 -1.93 -1.25
H 2.26 2.05 0.46
C -2.39 -2.05 -0.58
H -0.94 -1.40 -2.03
C -1.52 -2.63 1.59
C -2.60 -2.48 0.73
H 0.61 -2.45 1.81
H 1.36 3.15 -2.08
O 0.73 0.64 -2.02
C 0.20 2.66 0.28
N 2.00 3.14 -1.29
H 1.46 -1.59 -1.69
C -0.02 -1.90 -0.16
H -0.70 0.77 0.88
C -0.40 1.72 1.32
H -1.29 2.17 1.76
H -3.60 -2.70 1.07
C 1.27 0.80 -0.95

Structure: CC[C@H](N)C(=O)OCc1ccccc1

28
C8H17NO2
O 0.26 1.82 1.50
H -0.25 -2.81 2.24
H -1.27 1.57 -3.18
H -0.47 -0.59 -1.19
O 1.09 -0.13 0.73
H 0.43 -0.37 2.67
H -0.01 0.36 -3.43
C 1.74 -1.98 2.07
H 0.67 3.37 -1.02
H 2.04 -2.26 3.08
C -2.16 0.63 -0.73
H -0.76 3.05 -0.35
H 2.12 0.11 2.50
H -2.89 -0.11 -1.07
H -1.70 -0.15 -3.31
H 0.30 -2.63 0.58
C -0.82 0.41 -1.42
H 2.62 -2.10 1.44
C 0.62 -2.89 1.59
H 1.17 1.20 -1.44
H -2.56 1.61 -0.96
C -0.96 0.56 -2.93
C 0.25 1.39 -0.89
C 1.34 -0.53 2.09
N -0.14 2.77 -1.10
C 0.53 1.08 0.58
H 0.93 -3.93 1.58
H -2.08 0.54 0.36

Structure: CCCOC(=O)[C@H](N)C(C)C

22
C6H10F3NO2
H -1.12 0.67 -1.86
O -1.84 -0.07 1.18
H -3.48 -0.04 -2.12
C 0.67 0.70 1.57
C -1.29 -1.42 -1.70
C -1.65 -0.02 -1.21
H 3.98 0.38 0.58
H 2.55 -0.14 -0.32
H 2.15 2.05 0.86
H 2.94 -0.89 1.23
H 0.10 1.43 2.12
H 0.58 -0.26 2.08
H -3.52 -0.25 -0.48
H 2.52 1.29 2.40
O 0.10 0.57 0.25
C 2.12 1.11 1.40
N -3.07 0.25 -1.24
C -1.16 0.16 0.22
C 2.95 0.06 0.68
F -1.72 -1.59 -2.96
F -1.84 -2.37 -0.96
F 0.03 -1.62 -1.71

Structure: CCCOC(=O)[C@H](N)C(F)(F)F